# Calculated bonds broken and formed (gas phase, 298.15 K, bond dissociation enthalpies in kcal/mol, from a machine-learned potential, ±0.5 kcal/mol)

CC(C)(C)c1csc(F)n1 + water, O -> CC(C)(C)c1csc(O)n1 + hydrogen fluoride, F: ΔH -7.5 kcal/mol
  broken: C-F in CC(C)(C)c1csc(F)n1 122.9, O-H in water, O 118.6
  formed: C-O in CC(C)(C)c1csc(O)n1 112.7, F-H in hydrogen fluoride, F 136.3

CC#CCC(=O)C=O + hydrogen, [H][H] -> CC#CCC=O + formaldehyde, C=O: ΔH -1.5 kcal/mol
  broken: C-C in CC#CCC(=O)C=O 72.5, H-H in hydrogen, [H][H] 104.1
  formed: C-H in CC#CCC=O 90.0, C-H in formaldehyde, C=O 88.1